Distorted molecules, computed positions (pm) and forces (nN, ±0.014). Atoms in the order of the SMILES, hydrogens last

C=C[C@H](S/C=C/N)c1ccc([N+](=O)[O-])cc1

Energy above the relaxed shape: 102 zJ

| atom | x (pm) | y (pm) | z (pm) | Fx (nN) | Fy (nN) | Fz (nN) |
| --- | --- | --- | --- | --- | --- | --- |
| C1 | 140.7 | -185.9 | 201.3 | -2.095 | -3.999 | -1.279 |
| C2 | 114.9 | -69.8 | 144.7 | 0.934 | 1.618 | -0.055 |
| C3 | 31.9 | -55.9 | 22.8 | 0.060 | 4.619 | -0.528 |
| S4 | 136.0 | -10.4 | -126.4 | 0.292 | -0.758 | 0.764 |
| C5 | 239.8 | -153.3 | -136.6 | -1.168 | -0.233 | -1.574 |
| C6 | 216.7 | -243.2 | -237.7 | 2.926 | 1.210 | 4.015 |
| N7 | 294.1 | -357.7 | -251.4 | -2.058 | -0.039 | -2.273 |
| C8 | -69.8 | 62.9 | 33.9 | 2.715 | -4.557 | -0.577 |
| C9 | -27.7 | 189.4 | 55.5 | 2.678 | 3.284 | 1.531 |
| C10 | -120.6 | 291.4 | 71.5 | -0.907 | -0.819 | -0.966 |
| C11 | -255.9 | 259.2 | 54.9 | 1.855 | 1.331 | 0.462 |
| N12 | -352.9 | 365.1 | 67.3 | 1.023 | 4.732 | 2.083 |
| O13 | -307.7 | 482.6 | 95.1 | -1.790 | -4.319 | -1.371 |
| O14 | -471.4 | 338.3 | 60.0 | 0.108 | 0.012 | -0.367 |
| C15 | -297.6 | 130.5 | 31.2 | -2.136 | 2.124 | 0.099 |
| C16 | -202.7 | 36.0 | 20.5 | -1.197 | -5.194 | -1.034 |
| H17 | 202.7 | -200.1 | 286.7 | 0.537 | 0.160 | 0.667 |
| H18 | 89.4 | -279.4 | 159.3 | 1.452 | 2.192 | 1.109 |
| H19 | 164.4 | 20.1 | 184.1 | -0.588 | -0.472 | -0.471 |
| H20 | -16.5 | -144.7 | -5.7 | -1.179 | -1.843 | -0.086 |
| H21 | 321.1 | -161.9 | -64.3 | -0.384 | -0.251 | -0.507 |
| H22 | 137.1 | -226.1 | -305.8 | -0.841 | -0.196 | -0.831 |
| H23 | 291.5 | -392.1 | -347.2 | 0.693 | -0.193 | 1.019 |
| H24 | 383.2 | -359.5 | -206.5 | 0.449 | 0.143 | 0.040 |
| H25 | 80.9 | 213.2 | 68.7 | -1.828 | -0.481 | -0.403 |
| H26 | -90.6 | 392.0 | 89.3 | 0.059 | 0.692 | 0.213 |
| H27 | -402.8 | 111.8 | 22.8 | -0.324 | -0.325 | -0.158 |
| H28 | -235.9 | -68.5 | -1.4 | 0.713 | 1.566 | 0.476 |

CC(=O)N[C@H]1N[C@H]1OC(C)=O

Energy above the relaxed shape: 297 zJ

| atom | x (pm) | y (pm) | z (pm) | Fx (nN) | Fy (nN) | Fz (nN) |
| --- | --- | --- | --- | --- | --- | --- |
| C1 | -163.3 | -222.6 | 225.8 | 3.068 | 0.538 | 1.252 |
| C2 | -60.8 | -103.5 | 245.3 | -3.351 | -0.566 | -10.164 |
| O3 | -18.0 | -69.2 | 346.8 | 2.498 | 1.678 | 6.385 |
| N4 | -30.0 | -28.8 | 120.3 | -12.200 | -15.258 | 1.943 |
| C5 | 49.0 | 69.4 | 117.1 | 4.441 | 11.162 | 1.289 |
| N6 | 172.9 | 45.4 | 51.8 | 1.029 | 1.580 | -2.421 |
| C7 | 72.5 | 139.1 | -14.6 | 3.398 | 1.441 | 6.089 |
| O8 | 12.8 | 93.2 | -123.1 | -5.244 | -3.811 | 0.495 |
| C9 | 69.5 | 113.0 | -237.9 | 1.494 | 2.737 | -1.843 |
| C10 | -2.5 | 54.4 | -351.5 | 0.648 | -4.243 | -2.136 |
| O11 | 166.2 | 183.0 | -242.9 | 2.017 | 0.552 | -1.380 |
| H12 | -170.3 | -263.6 | 125.8 | -0.048 | 0.565 | -0.451 |
| H13 | -260.3 | -193.8 | 264.2 | -0.091 | 0.074 | 0.066 |
| H14 | -119.1 | -302.5 | 288.0 | -0.830 | 0.497 | -0.172 |
| H15 | -68.8 | -79.7 | 36.2 | 1.690 | 2.147 | 2.034 |
| H16 | 36.1 | 132.0 | 214.0 | 1.375 | -1.244 | -2.743 |
| H17 | 247.9 | 101.4 | 86.2 | 1.114 | 0.568 | 0.488 |
| H18 | 93.3 | 247.6 | -13.0 | 0.031 | -1.350 | -0.152 |
| H19 | -110.8 | 75.5 | -351.1 | 1.011 | -0.343 | 0.111 |
| H20 | 45.8 | 80.9 | -448.4 | -0.799 | 0.269 | 1.454 |
| H21 | 17.2 | -60.8 | -343.3 | -1.252 | 3.004 | -0.149 |

CC#CCC(=O)OC(=O)CCl

Energy above the relaxed shape: 174 zJ

| atom | x (pm) | y (pm) | z (pm) | Fx (nN) | Fy (nN) | Fz (nN) |
| --- | --- | --- | --- | --- | --- | --- |
| C1 | -270.7 | -7.4 | -74.5 | -1.411 | 3.998 | 1.087 |
| C2 | -134.4 | -39.1 | -98.6 | -5.593 | 1.349 | 0.962 |
| C3 | -26.4 | -74.1 | -124.8 | 8.114 | -1.216 | -0.064 |
| C4 | 116.7 | -99.8 | -137.6 | -0.037 | -5.302 | -1.985 |
| C5 | 202.2 | -130.9 | -16.8 | -6.559 | 6.145 | 2.076 |
| O6 | 284.6 | -207.1 | 2.9 | 3.978 | -3.603 | 0.262 |
| O7 | 153.6 | -48.9 | 100.8 | 0.962 | -1.101 | -1.432 |
| C8 | 118.4 | 81.9 | 86.2 | 4.184 | -0.345 | -5.052 |
| O9 | 161.8 | 153.6 | -4.2 | -1.905 | -2.344 | 3.328 |
| C10 | 30.4 | 110.5 | 198.8 | 1.650 | 6.789 | -2.678 |
| Cl11 | -11.2 | 285.7 | 185.1 | -0.465 | -0.598 | 0.720 |
| H12 | -285.6 | 64.3 | 9.9 | 0.709 | -0.571 | -0.993 |
| H13 | -328.9 | -88.7 | -47.7 | -1.422 | -3.027 | 0.671 |
| H14 | -320.7 | 38.3 | -159.4 | 0.330 | 0.146 | -0.399 |
| H15 | 126.9 | -195.3 | -199.5 | 0.105 | 1.909 | 0.874 |
| H16 | 168.3 | -24.7 | -190.1 | 0.694 | 1.813 | -1.145 |
| H17 | -53.2 | 56.5 | 185.0 | -4.652 | -3.079 | 0.211 |
| H18 | 83.3 | 98.5 | 285.7 | 1.321 | -0.966 | 3.556 |

CC(=O)OCC(=S)C1CC1

Energy above the relaxed shape: 1168 zJ

| atom | x (pm) | y (pm) | z (pm) | Fx (nN) | Fy (nN) | Fz (nN) |
| --- | --- | --- | --- | --- | --- | --- |
| C1 | 36.3 | 186.0 | -328.9 | 1.699 | -7.068 | -2.869 |
| C2 | -25.6 | 149.1 | -201.0 | -4.235 | -8.566 | 0.976 |
| O3 | -90.9 | 206.5 | -120.5 | 0.454 | 4.124 | 0.773 |
| O4 | -34.3 | 7.2 | -189.0 | -0.794 | 0.199 | 1.147 |
| C5 | -96.3 | -43.6 | -59.0 | 11.146 | -9.692 | -12.919 |
| C6 | 2.6 | -46.2 | 36.8 | 9.442 | -0.775 | 8.420 |
| S7 | 161.5 | 10.5 | 30.9 | -3.012 | -0.147 | -1.462 |
| C8 | -23.6 | -123.1 | 173.7 | -5.021 | 19.394 | -18.052 |
| C9 | 70.7 | -169.0 | 235.8 | 20.739 | -19.619 | 18.381 |
| C10 | 13.7 | -56.6 | 302.3 | 2.667 | 7.211 | 0.010 |
| H11 | -14.2 | 132.3 | -433.1 | 2.669 | 1.462 | 5.510 |
| H12 | 2.0 | 278.6 | -334.9 | -0.359 | 7.462 | -1.332 |
| H13 | 147.8 | 166.6 | -313.4 | -2.396 | 1.001 | -1.431 |
| H14 | -112.9 | -158.5 | -86.4 | -0.493 | 3.938 | 0.788 |
| H15 | -168.3 | 3.0 | -26.3 | -12.934 | 7.584 | 4.020 |
| H16 | -104.5 | -165.5 | 174.0 | -13.841 | -6.959 | 0.126 |
| H17 | 44.0 | -279.6 | 291.2 | 1.441 | 4.231 | -2.286 |
| H18 | 184.4 | -171.8 | 222.8 | -3.331 | 0.880 | -0.779 |
| H19 | 73.9 | 40.1 | 311.2 | -0.139 | -2.367 | -2.488 |
| H20 | -62.7 | -21.2 | 360.6 | -3.702 | -2.294 | 3.469 |

CC(C)/N=C\C=C\P(C)C

Energy above the relaxed shape: 283 zJ

| atom | x (pm) | y (pm) | z (pm) | Fx (nN) | Fy (nN) | Fz (nN) |
| --- | --- | --- | --- | --- | --- | --- |
| C1 | -110.6 | 141.4 | -206.7 | 4.128 | 7.619 | -1.593 |
| C2 | -204.2 | 96.3 | -111.6 | -5.000 | 0.503 | 6.680 |
| C3 | -356.6 | 129.6 | -133.7 | 3.921 | 2.148 | -2.636 |
| N4 | -174.3 | 166.8 | 19.5 | -2.763 | 0.106 | -4.666 |
| C5 | -91.0 | 110.6 | 89.7 | 4.944 | 3.333 | 11.294 |
| C6 | -8.5 | -4.5 | 88.7 | 2.488 | -6.703 | -4.002 |
| C7 | 87.3 | -49.2 | 179.6 | -4.017 | 4.267 | -1.628 |
| P8 | 184.3 | -196.9 | 178.4 | 1.939 | 0.085 | -1.252 |
| C9 | 185.7 | -239.4 | -2.1 | -5.219 | 1.353 | 1.899 |
| C10 | 352.8 | -116.8 | 185.9 | -0.876 | 0.045 | 1.125 |
| H11 | -3.3 | 125.2 | -185.8 | -1.028 | -0.964 | 0.114 |
| H12 | -112.2 | 258.2 | -208.6 | -0.315 | -2.760 | -0.100 |
| H13 | -136.1 | 112.8 | -302.6 | -0.368 | -1.291 | -3.430 |
| H14 | -192.5 | -8.4 | -96.4 | -0.329 | -1.737 | 0.185 |
| H15 | -377.7 | 86.1 | -229.8 | -1.029 | -0.242 | -0.786 |
| H16 | -421.1 | 87.2 | -59.6 | -0.229 | 0.153 | 0.848 |
| H17 | -361.3 | 243.2 | -146.0 | -0.519 | -2.538 | 0.803 |
| H18 | -62.1 | 169.4 | 196.8 | -1.465 | -1.672 | -3.879 |
| H19 | -22.8 | -68.7 | -7.5 | 0.633 | 1.353 | 2.800 |
| H20 | 97.5 | 20.2 | 264.4 | 0.293 | -0.772 | -0.005 |
| H21 | 82.7 | -279.4 | -20.1 | 1.224 | 0.423 | -0.266 |
| H22 | 250.5 | -316.6 | -19.0 | 2.886 | -3.104 | -0.631 |
| H23 | 202.7 | -157.7 | -68.9 | 0.333 | 0.999 | -0.384 |
| H24 | 424.3 | -197.0 | 183.6 | 0.729 | -0.538 | -0.308 |
| H25 | 364.4 | -69.5 | 283.3 | -0.041 | 0.130 | 0.034 |
| H26 | 374.1 | -43.0 | 108.9 | -0.322 | -0.200 | -0.220 |

C=C(CO/C=C/CN)C(C)=O

Energy above the relaxed shape: 293 zJ

| atom | x (pm) | y (pm) | z (pm) | Fx (nN) | Fy (nN) | Fz (nN) |
| --- | --- | --- | --- | --- | --- | --- |
| C1 | 193.1 | 84.6 | -194.0 | 5.143 | -0.179 | 0.207 |
| C2 | 182.9 | 37.1 | -71.7 | -2.315 | -3.318 | 5.272 |
| C3 | 48.9 | -6.3 | -10.1 | 0.589 | 1.200 | -1.401 |
| O4 | -49.6 | 26.9 | -104.3 | -4.867 | -1.912 | 0.098 |
| C5 | -186.6 | -12.4 | -70.0 | 4.484 | 1.977 | 3.065 |
| C6 | -224.3 | -56.3 | 56.2 | 4.207 | 1.971 | -6.480 |
| C7 | -363.7 | -81.2 | 69.8 | -3.796 | -0.914 | 7.890 |
| N8 | -413.9 | 1.9 | 199.8 | -1.509 | -13.092 | 0.825 |
| C9 | 294.0 | -1.3 | 26.5 | -0.074 | 0.455 | 0.592 |
| C10 | 429.7 | 28.0 | -19.6 | 4.649 | 2.333 | -2.672 |
| O11 | 279.4 | -52.1 | 138.6 | -1.358 | 1.152 | -3.068 |
| H12 | 296.3 | 101.1 | -231.2 | -1.553 | 0.247 | 0.000 |
| H13 | 111.5 | 94.2 | -257.1 | -2.129 | 0.544 | -1.480 |
| H14 | 29.6 | 50.2 | 80.2 | 0.252 | 0.057 | 0.794 |
| H15 | 49.5 | -113.0 | 13.8 | 0.089 | 0.081 | -0.076 |
| H16 | -249.5 | 28.1 | -148.6 | -0.262 | -0.839 | 0.296 |
| H17 | -144.8 | -76.8 | 127.0 | -0.963 | -0.250 | 0.410 |
| H18 | -381.4 | -187.0 | 99.5 | -0.289 | 1.043 | -0.741 |
| H19 | -421.9 | -51.2 | -12.7 | -0.796 | 0.089 | -1.816 |
| H20 | -405.0 | 87.1 | 172.1 | 0.536 | 11.014 | -2.893 |
| H21 | -514.3 | -19.6 | 224.4 | 2.539 | 0.589 | -1.162 |
| H22 | 447.1 | 139.6 | -54.0 | -0.985 | -3.296 | 1.314 |
| H23 | 502.9 | 5.5 | 60.6 | -0.791 | 0.192 | -0.891 |
| H24 | 458.6 | -31.1 | -112.7 | -0.796 | 0.859 | 1.917 |

O=C(O)CC(=O)CF

Energy above the relaxed shape: 44 zJ

| atom | x (pm) | y (pm) | z (pm) | Fx (nN) | Fy (nN) | Fz (nN) |
| --- | --- | --- | --- | --- | --- | --- |
| O1 | -112.2 | 49.0 | 132.6 | -0.868 | -0.087 | 1.043 |
| C2 | -46.9 | 117.1 | 59.3 | 1.088 | -1.279 | -1.301 |
| O3 | -73.1 | 243.0 | 27.2 | 0.194 | 0.910 | -0.221 |
| C4 | 75.2 | 67.6 | -13.8 | -2.912 | -2.710 | -1.861 |
| C5 | 91.3 | -86.9 | 3.0 | -3.432 | 5.363 | -1.797 |
| O6 | 183.8 | -130.4 | 59.8 | 3.741 | -2.641 | 2.170 |
| C7 | -19.6 | -169.0 | -50.8 | -0.680 | -4.085 | -0.090 |
| F8 | -104.7 | -102.8 | -133.2 | -0.267 | 1.285 | -0.996 |
| H9 | -150.4 | 269.4 | 76.7 | -0.763 | 0.307 | 0.442 |
| H10 | 158.6 | 110.8 | 27.9 | 3.219 | 1.731 | 1.252 |
| H11 | 65.1 | 95.0 | -120.0 | 0.224 | -0.100 | 0.617 |
| H12 | -82.0 | -208.2 | 30.6 | 0.712 | 0.208 | 0.174 |
| H13 | 21.6 | -257.2 | -105.5 | -0.256 | 1.100 | 0.567 |

C=C/C=C(\C(=O)CO)C(F)F

Energy above the relaxed shape: 60 zJ

| atom | x (pm) | y (pm) | z (pm) | Fx (nN) | Fy (nN) | Fz (nN) |
| --- | --- | --- | --- | --- | --- | --- |
| C1 | 156.4 | 304.5 | 70.4 | -0.024 | 0.026 | 0.020 |
| C2 | 129.1 | 177.8 | 36.6 | 0.174 | -0.212 | -0.108 |
| C3 | -4.2 | 124.1 | 55.1 | 6.676 | -6.518 | -3.627 |
| C4 | -49.3 | 0.2 | 26.6 | 0.163 | -0.155 | -0.092 |
| C5 | 36.9 | -108.0 | -28.8 | -0.042 | -0.013 | -0.020 |
| O6 | 157.5 | -108.2 | -13.2 | 0.007 | 0.000 | 0.010 |
| C7 | -26.4 | -219.6 | -109.2 | 0.050 | -0.023 | -0.005 |
| O8 | 70.2 | -311.9 | -150.4 | -0.078 | -0.003 | -0.016 |
| C9 | -194.2 | -27.1 | 51.0 | 0.006 | 0.002 | -0.011 |
| F10 | -210.4 | -136.3 | 130.7 | 0.014 | 0.027 | -0.007 |
| F11 | -260.0 | -54.6 | -65.2 | 0.016 | 0.016 | 0.032 |
| H12 | 255.0 | 346.3 | 56.6 | -0.014 | -0.001 | 0.007 |
| H13 | 80.6 | 368.8 | 113.3 | 0.002 | 0.016 | -0.003 |
| H14 | 205.4 | 113.5 | -4.3 | 0.018 | 0.042 | 0.010 |
| H15 | -68.1 | 186.3 | 89.6 | -6.988 | 6.771 | 3.781 |
| H16 | -103.1 | -268.3 | -48.5 | -0.007 | -0.015 | 0.008 |
| H17 | -77.1 | -174.8 | -195.1 | -0.002 | 0.000 | -0.012 |
| H18 | 154.6 | -277.7 | -118.3 | 0.048 | 0.021 | 0.019 |
| H19 | -244.3 | 57.0 | 98.7 | -0.020 | 0.019 | 0.010 |